## Conformers, computed (gas phase, atoms numbered as in the SMILES, hydrogens last, ±0.1 kcal/mol)

### O/N=C\[C@@]1(Cl)CO1

{"conformer": "1", "shape": "H8-O1-N2-C3 180°; N2-C3-C4-Cl5 -89°", "relative_energy_kcal_per_mol": 0.00}
{"conformer": "2", "shape": "H8-O1-N2-C3 -179°; N2-C3-C4-Cl5 -178°", "relative_energy_kcal_per_mol": 1.48}
{"conformer": "3", "shape": "H8-O1-N2-C3 -179°; N2-C3-C4-Cl5 79°", "relative_energy_kcal_per_mol": 2.38}

### CCOc1ccncc1O

{"conformer": "1", "shape": "C1-C2-O3-C4 -179°; C2-O3-C4-C5 0°; C8-C9-O10-H19 180°", "relative_energy_kcal_per_mol": 0.00}
{"conformer": "2", "shape": "C1-C2-O3-C4 79°; C2-O3-C4-C5 2°; C8-C9-O10-H19 -180°", "relative_energy_kcal_per_mol": 0.99}

### COc1ccc(CCCOC(C)=O)cc1

{"conformer": "1", "shape": "C1-O2-C3-C4 0°; C5-C6-C7-C8 101°; C6-C7-C8-C9 -60°; C7-C8-C9-O10 -61°; C8-C9-O10-C11 -180°", "relative_energy_kcal_per_mol": 0.00}
{"conformer": "2", "shape": "C1-O2-C3-C4 -180°; C5-C6-C7-C8 122°; C6-C7-C8-C9 -77°; C7-C8-C9-O10 54°; C8-C9-O10-C11 75°", "relative_energy_kcal_per_mol": 0.05}
{"conformer": "3", "shape": "C1-O2-C3-C4 -179°; C5-C6-C7-C8 -78°; C6-C7-C8-C9 -62°; C7-C8-C9-O10 -58°; C8-C9-O10-C11 -81°", "relative_energy_kcal_per_mol": 0.13}
{"conformer": "4", "shape": "C1-O2-C3-C4 1°; C5-C6-C7-C8 -78°; C6-C7-C8-C9 -59°; C7-C8-C9-O10 -61°; C8-C9-O10-C11 -180°", "relative_energy_kcal_per_mol": 0.16}
{"conformer": "5", "shape": "C1-O2-C3-C4 0°; C5-C6-C7-C8 -113°; C6-C7-C8-C9 65°; C7-C8-C9-O10 -76°; C8-C9-O10-C11 126°", "relative_energy_kcal_per_mol": 0.31}